# Bonds broken and formed (computed, isolated molecules, 298.15 K, bond dissociation enthalpies in kcal/mol, ±0.5 kcal/mol)

CC(=O)C(O)CF + hydrogen ([H][H]) → OCCF + acetaldehyde (CC=O)
Broken: C-C in CC(=O)C(O)CF 80.1, H-H in hydrogen ([H][H]) 104.1
Formed: C-H in OCCF 95.4, C-H in acetaldehyde (CC=O) 89.1
ΔH = 184.2 - 184.5 = -0.3 kcal/mol

C#CC1CCN(Br)C1 + methane (C) → propyne (C#CC) + BrN1CCCC1
Broken: C-C in C#CC1CCN(Br)C1 122.3, C-H in methane (C) 104.7
Formed: C-C in propyne (C#CC) 126.2, C-H in BrN1CCCC1 98.0
ΔH = 227.0 - 224.2 = 2.8 kcal/mol